**Fish cut from silicon carbide, C20H42Si19, heated, 1.5 ps at each temperature, calculated**

temperature (K)  bonds left from before heating  pieces  outcome
300              100%                            1       holds its shape
700              100%                            1       holds its shape
1100             100%                            1       holds its shape
1600             100%                            1       holds its shape
2200             100%                            1       holds its shape

* * *

**Octopus cut from table salt, Na23Cl23**

Root-mean-square spreads of the atoms along three axes (Å): as cut 4.8 × 4.4 × 1.8, relaxed 3.5 × 3.2 × 2.1

Energy released: 38.4 eV, ±2%

* * *

**Windmill cut from silicon carbide, C12H42Si12, heated, 1.5 ps at each temperature**

| temperature (K) | bonds left from before heating | pieces | outcome |
| --- | --- | --- | --- |
| 300 | 100% | 1 | holds its shape |
| 700 | 100% | 1 | holds its shape |
| 1100 | 100% | 1 | bends but holds |
| 1600 | 100% | 1 | holds its shape |
| 2200 | 100% | 1 | holds its shape |